Distorted molecules, calculated positions (Å), displacements from the relaxed shape (Å), forces (eV/Å, ±0.009) and work on the way back, half of force times distance (eV). Atoms in the order of the SMILES, hydrogens last

**C/C=C/C=C/C=C/CC(C)=O**

Positions:
C1 -0.654 1.343 -5.184
C2 -0.006 1.282 -3.900
C3 -0.360 0.321 -2.918
C4 0.323 0.375 -1.583
C5 0.029 -0.488 -0.656
C6 0.602 -0.434 0.709
C7 0.338 -1.366 1.651
C8 0.937 -1.351 3.046
C9 -0.094 -1.051 4.064
C10 -0.442 0.347 4.233
O11 -0.632 -1.924 4.690
H12 0.058 1.220 -6.036
H13 -1.483 0.475 -5.356
H14 -1.165 2.242 -5.373
H15 0.766 2.089 -3.693
H16 -1.161 -0.250 -3.071
H17 1.011 1.125 -1.405
H18 -0.769 -1.168 -0.803
H19 1.349 0.383 0.897
H20 -0.394 -2.111 1.550
H21 1.743 -0.614 3.036
H22 1.416 -2.337 3.283
H23 0.346 0.897 4.729
H24 -1.373 0.457 4.913
H25 -0.624 0.825 3.281

Displacements:
C1 0.007 0.039 0.032
C2 0.014 -0.005 -0.033
C3 -0.034 -0.095 -0.022
C4 0.022 -0.033 0.009
C5 0.030 -0.012 -0.035
C6 -0.021 0.046 0.025
C7 -0.001 0.004 0.004
C8 -0.027 0.015 0.037
C9 0.006 0.026 0.007
C10 0.022 -0.023 -0.026
O11 0.004 0.049 0.020
H12 -0.023 0.052 -0.033
H13 -0.079 -0.039 -0.051
H14 -0.012 -0.018 0.031
H15 0.022 0.056 -0.021
H16 -0.073 0.086 0.008
H17 -0.044 -0.040 -0.006
H18 -0.017 0.068 0.011
H19 -0.019 0.096 0.022
H20 0.008 0.028 0.091
H21 -0.002 -0.009 -0.016
H22 0.023 0.004 0.043
H23 -0.018 0.018 -0.023
H24 -0.017 0.007 0.041
H25 -0.006 -0.033 -0.016

Forces:
C1 -1.598 -3.142 -2.607
C2 0.225 -1.435 3.461
C3 5.089 5.834 -0.215
C4 -1.796 -0.358 -3.470
C5 0.002 -0.543 3.307
C6 0.367 -0.200 -0.467
C7 0.959 1.466 0.792
C8 1.626 -0.865 -1.115
C9 0.123 -0.460 0.051
C10 -2.245 1.723 1.627
O11 -0.433 -0.899 0.521
H12 -0.350 0.064 0.602
H13 1.970 1.897 0.604
H14 -0.624 1.369 -0.099
H15 -0.862 -1.340 -0.054
H16 -2.858 -2.592 -0.604
H17 1.437 1.424 0.108
H18 -0.504 -0.899 -0.206
H19 -0.721 -0.911 -0.071
H20 -0.903 -0.946 -0.715
H21 -0.102 0.148 0.235
H22 -0.597 0.715 -0.222
H23 0.394 0.066 0.023
H24 1.453 -0.263 -1.239
H25 -0.050 0.150 -0.248

Work:
C1 0.109
C2 0.052
C3 0.361
C4 0.029
C5 0.055
C6 0.014
C7 -0.004
C8 0.049
C9 0.005
C10 0.066
O11 0.018
H12 0.004
H13 0.130
H14 0.010
H15 0.046
H16 0.010
H17 0.060
H18 0.027
H19 0.038
H20 0.049
H21 0.002
H22 0.010
H23 0.003
H24 0.039
H25 0.000

Sum of the work: 1.184 eV. Energy above the relaxed shape: 1.222 eV

**CSc1ncccc1[S@@](C)=O**

Positions:
C1 1.007 2.659 -1.631
S2 0.910 0.865 -1.674
C3 -0.167 0.565 -0.317
N4 -0.632 1.603 0.370
C5 -1.470 1.358 1.386
C6 -1.884 0.090 1.755
C7 -1.395 -0.996 1.036
C8 -0.512 -0.760 0.000
S9 0.065 -2.176 -0.941
C10 1.548 -1.992 -0.060
O11 -0.675 -3.346 -0.416
H12 1.653 2.932 -2.463
H13 0.022 3.094 -1.761
H14 1.436 2.995 -0.693
H15 -1.827 2.232 1.915
H16 -2.575 -0.045 2.573
H17 -1.683 -2.018 1.247
H18 1.577 -2.407 0.871
H19 2.216 -3.085 -0.656
H20 2.232 -1.316 -0.403

Displacements:
C1 0.000 0.000 0.000
S2 0.000 0.000 0.000
C3 0.000 0.000 0.000
N4 0.000 0.000 0.000
C5 0.000 0.000 0.000
C6 0.000 0.000 0.000
C7 0.000 0.000 0.000
C8 0.000 0.000 0.000
S9 0.000 0.000 0.000
C10 -0.154 0.252 0.138
O11 0.000 0.000 0.000
H12 0.000 0.000 0.000
H13 0.000 0.000 0.000
H14 0.000 0.000 0.000
H15 0.000 0.000 0.000
H16 0.000 0.000 0.000
H17 0.000 0.000 0.000
H18 0.000 0.000 0.000
H19 0.000 0.000 0.000
H20 0.000 0.000 0.000

Forces:
C1 -0.012 0.009 -0.028
S2 -0.020 0.028 -0.019
C3 -0.056 -0.013 0.000
N4 0.016 -0.011 0.058
C5 0.005 0.046 -0.008
C6 0.048 0.000 0.072
C7 -0.017 0.030 -0.023
C8 -1.016 0.316 -0.293
S9 -0.995 0.743 0.308
C10 2.403 -6.200 -3.959
O11 0.375 0.147 -0.079
H12 0.005 0.002 0.000
H13 0.011 -0.011 0.002
H14 0.003 -0.002 0.009
H15 -0.010 -0.008 -0.011
H16 0.001 0.005 0.011
H17 -0.033 0.020 -0.014
H18 -0.359 -0.187 2.847
H19 -1.587 2.663 1.489
H20 1.237 2.422 -0.364

Work:
C1 0.000
S2 0.000
C3 0.000
N4 0.000
C5 0.000
C6 0.000
C7 0.000
C8 0.000
S9 0.000
C10 1.239
O11 0.000
H12 0.000
H13 0.000
H14 0.000
H15 0.000
H16 0.000
H17 0.000
H18 0.000
H19 0.000
H20 0.000

Sum of the work: 1.239 eV. Energy above the relaxed shape: 1.698 eV